Distorted molecules: calculated positions (Å) and forces (eV/Å, ±0.009); atoms in the order of the SMILES, hydrogens last

# CC(C)C#CCC(F)(F)F

Energy above the relaxed shape: 1.66 eV

atom  x (Å)  y (Å)  z (Å)  Fx (eV/Å)  Fy (eV/Å)  Fz (eV/Å)
C1    -0.79  0.59   2.19   0.07       -0.04      -0.32
C2    0.58   0.54   1.52   -0.25      -0.62      -2.36
C3    1.50   -0.47  2.21   -0.09      0.03       -0.30
C4    0.43   0.19   -0.05  2.63       6.07       24.72
C5    0.32   -0.07  -1.07  -2.35      -5.34      -21.57
C6    0.17   -0.41  -2.48  0.00       0.01       -0.07
C7    -1.23  -0.13  -2.99  0.12       -0.06      -0.04
F8    -1.55  1.16   -2.89  -0.02      0.03       0.01
F9    -1.31  -0.46  -4.29  -0.02      0.01       0.02
F10   -2.15  -0.83  -2.34  -0.02      0.00       0.02
H11   -1.44  1.32   1.70   0.00       -0.01      0.03
H12   -0.69  0.86   3.23   0.03       0.00       0.01
H13   -1.27  -0.38  2.13   -0.03      -0.01      0.03
H14   1.04   1.53   1.59   -0.03      -0.06      -0.24
H15   1.62   -0.20  3.26   -0.02      0.02       0.00
H16   2.48   -0.50  1.74   0.01       -0.01      0.02
H17   1.06   -1.47  2.16   0.02       -0.01      0.02
H18   0.36   -1.47  -2.65  -0.01      0.01       -0.01
H19   0.86   0.16   -3.10  -0.03      -0.03      0.02

# O=C(O)c1ncccc1B(O)O

Energy above the relaxed shape: 11.31 eV

atom  x (Å)  y (Å)  z (Å)  Fx (eV/Å)  Fy (eV/Å)  Fz (eV/Å)
O1    0.07   -2.80  -0.07  4.22       3.77       4.44
C2    0.77   -1.90  0.75   -14.78     2.30       -20.76
O3    1.28   -2.30  1.61   12.33      -5.63      18.95
C4    0.56   -0.47  0.51   -0.31      3.99       0.38
N5    1.32   0.39   1.52   -0.64      -23.49     -1.76
C6    1.26   1.51   1.60   -3.09      12.44      -4.85
C7    0.71   2.16   0.55   -6.16      3.15       -2.18
C8    -0.36  1.54   -0.24  4.75       2.78       0.82
C9    -0.38  0.17   -0.41  4.14       1.13       5.76
B10   -1.32  -0.24  -1.40  -1.03      -9.36      -3.04
O11   -1.29  -1.79  -1.62  -9.74      20.76      -20.76
O12   -1.94  0.58   -2.21  -2.81      -0.07      -4.16
H13   1.72   -1.53  2.19   -0.86      -1.27      -1.12
H14   1.79   2.01   2.20   4.28       4.09       5.74
H15   0.58   3.25   0.63   0.62       -0.31      -0.38
H16   -0.79  2.24   -0.94  -0.70      -0.30      0.07
H17   -1.08  -2.24  -1.07  7.68       -15.01     19.20
H18   -2.46  0.19   -3.07  2.11       1.03       3.63

# CC(=O)OC(=O)CS(C)(=O)=O

Energy above the relaxed shape: 0.33 eV

atom  x (Å)  y (Å)  z (Å)  Fx (eV/Å)  Fy (eV/Å)  Fz (eV/Å)
C1    -2.66  1.21   -0.39  1.05       -0.24      0.51
C2    -1.23  1.30   -0.86  -2.21      -1.57      -0.36
O3    -0.56  2.26   -0.97  1.25       1.54       0.02
O4    -0.84  0.04   -1.33  0.20       0.09       0.06
C5    0.48   -0.26  -1.43  1.13       0.26       0.77
O6    0.89   -1.04  -2.23  -0.36      -0.37      -0.53
C7    1.46   0.31   -0.39  -0.10      0.30       0.14
S8    1.11   -0.25  1.28   -4.64      0.88       -2.61
C9    1.13   -1.94  1.12   0.89       -2.49      1.29
O10   2.13   0.20   2.10   2.63       0.92       2.21
O11   -0.28  0.15   1.54   1.68       -0.53      -0.05
H12   -2.64  0.65   0.54   -0.13      0.15       0.03
H13   -3.06  2.19   -0.26  -0.12      0.57       0.25
H14   -3.26  0.68   -1.09  -0.22      -0.44      -0.58
H15   1.40   1.40   -0.31  -0.02      -0.22      -0.05
H16   2.48   0.01   -0.64  -0.35      -0.04      -0.05
H17   0.96   -2.37  2.15   -0.03      0.54       -0.93
H18   0.37   -2.34  0.44   0.03       0.28       -0.04
H19   2.15   -2.29  0.84   -0.66      0.38       -0.08

# CSCC(=O)OCF

Energy above the relaxed shape: 9.26 eV

atom  x (Å)  y (Å)  z (Å)  Fx (eV/Å)  Fy (eV/Å)  Fz (eV/Å)
C1    -1.13  2.02   -1.18  2.56       -4.89      -5.93
S2    0.64   1.70   -1.03  -0.99      0.42       2.66
C3    0.40   0.95   0.76   8.91       0.99       -3.68
C4    -0.01  -0.46  0.56   31.74      10.16      -0.19
O5    -0.99  -0.62  0.60   -35.50     -9.25      1.16
O6    1.06   -1.15  0.30   0.89       -4.46      -0.27
C7    0.59   -2.80  0.28   17.08      4.27       -3.48
F8    0.73   -3.18  1.35   -0.50      -4.94      13.35
H9    -1.48  0.96   -1.11  -0.45      0.80       -0.46
H10   -1.66  2.50   -0.55  -2.44      3.81       4.25
H11   -1.27  2.36   -2.24  -0.22      -0.17      0.94
H12   0.15   1.59   1.50   -2.38      2.01       2.03
H13   1.62   1.04   0.95   -2.70      -0.76      -0.15
H14   -0.09  -2.60  -0.15  -16.36     2.70       -8.63
H15   1.46   -3.05  -0.27  0.36       -0.69      -1.60